Computed conformers of NS(=O)(=O)c1c(/C=N\O)c(O)cc2cc(CO)ccc12 (gas phase, atoms numbered as in the SMILES, hydrogens last, from a machine-learned potential, ±0.4 kJ/mol)

{"conformer": "1", "shape": "H21-N1-S2-O3 -15°; N1-S2-C5-C6 -116°; C5-C6-C7-N8 130°; C7-N8-O9-H24 -177°; C6-C10-O11-H25 40°; hydrogen bond O11-H···O9 1.82 Å", "energy_above_the_lowest_kj_per_mol": 0.0}
{"conformer": "2", "shape": "H21-N1-S2-O3 -141°; N1-S2-C5-C6 -116°; C5-C6-C7-N8 130°; C7-N8-O9-H24 -177°; C6-C10-O11-H25 39°; hydrogen bond O11-H···O9 1.82 Å", "energy_above_the_lowest_kj_per_mol": 0.1}
{"conformer": "3", "shape": "H21-N1-S2-O3 -128°; N1-S2-C5-C6 -51°; C5-C6-C7-N8 131°; C7-N8-O9-H24 -178°; C6-C10-O11-H25 38°; hydrogen bond O11-H···O9 1.81 Å", "energy_above_the_lowest_kj_per_mol": 2.9}
{"conformer": "4", "shape": "H21-N1-S2-O3 -14°; N1-S2-C5-C6 -116°; C5-C6-C7-N8 131°; C7-N8-O9-H24 -177°; C6-C10-O11-H25 40°; hydrogen bond O11-H···O9 1.82 Å", "energy_above_the_lowest_kj_per_mol": 4.3}